Computed geometry (gas phase, Å, at the energy minimum):

**COC(=O)[C@@H]1CCc2cn[nH]c2C1, C9H12N2O2**

25
C9H12N2O2
H -1.41 2.06 0.64
O 0.07 -1.63 2.36
C 0.56 -1.59 1.11
H 2.16 -0.05 -0.62
H -1.75 -0.28 1.14
H -2.54 1.45 -0.56
C -1.21 -0.05 0.23
H -1.30 3.59 -2.41
C -1.51 1.38 -0.22
N 0.51 2.78 -3.04
H -1.53 -0.75 -0.55
N 1.21 1.72 -2.59
C -0.57 2.82 -2.25
H 0.63 0.52 1.18
C 0.30 -0.25 0.47
C -0.56 1.78 -1.30
H 0.95 -1.02 -1.43
C 0.25 -2.88 3.03
H -0.22 -2.76 4.00
H 1.31 -3.10 3.15
H -0.22 -3.68 2.47
O 1.12 -2.52 0.59
H 2.07 1.48 -3.04
C 1.09 -0.12 -0.83
C 0.61 1.09 -1.55

Rotational constants (GHz): 2.360, 0.418, 0.367

**COC(=O)[C@@H]1CCc2cnncc2CCN1[Si](C)(C)C, C14H23N3O2Si**

43
C14H23N3O2Si
H -1.38 2.21 -0.70
C -2.44 1.70 2.15
H 1.08 2.27 -1.13
H -0.47 -1.07 -1.14
C -0.84 1.31 -1.01
C 1.93 -0.27 -1.97
H 0.06 2.52 -2.54
C 0.39 1.77 -1.81
C 1.18 -1.31 0.18
H -2.97 -3.77 0.69
O -2.03 -1.47 1.49
C 2.18 -0.37 -0.49
C -0.27 -0.88 -0.08
H 2.10 0.62 -0.03
C -1.23 -1.81 0.65
H -1.76 -4.03 1.96
O -1.07 -3.07 0.24
H -2.92 2.27 1.36
H 1.31 -2.33 -0.19
H -0.03 0.82 4.02
H -1.68 -4.98 0.45
C 1.10 0.68 -2.55
H 0.18 3.46 2.56
H 3.19 -0.74 -0.32
C 0.25 2.93 1.60
Si -0.67 1.30 1.72
C -1.93 -4.02 0.88
C 2.50 -1.21 -2.83
N -0.53 0.52 0.17
N 1.49 -0.37 -4.71
H -2.49 2.29 3.07
H 0.30 1.26 -4.47
N 2.30 -1.27 -4.14
H -3.01 0.78 2.30
H -1.51 0.76 -1.67
C 0.14 0.30 3.07
H 3.17 -1.97 -2.44
C 0.93 0.56 -3.94
H -0.16 3.59 0.84
H 1.22 0.23 2.93
H 1.37 -1.33 1.26
H 1.31 2.78 1.39
H -0.28 -0.70 3.17

Rotational constants (GHz): 0.437, 0.247, 0.190

**COC(=O)[C@@H]1CCc2nc(C(=O)Nc3ccccc3O)ncc2C1, C17H17N3O4**

41
C17H17N3O4
H 3.18 -4.63 -5.57
H 1.86 -3.95 -6.52
H 2.03 -0.47 -3.06
H -3.15 2.31 2.55
C 1.00 -0.58 -1.19
O 1.49 -4.10 -4.49
H 2.81 -1.50 -1.87
H 2.63 0.48 -0.25
H -1.33 -2.64 -1.47
C 2.10 -4.59 -5.69
C -0.31 3.66 5.90
N 0.85 0.84 0.73
H -0.78 -2.83 -3.82
C 1.87 -2.87 -4.13
H 0.96 2.51 4.61
C 1.56 0.26 -0.24
C -0.31 -2.02 -3.27
C -1.59 4.18 6.08
C -0.03 2.93 4.76
H 1.69 -5.59 -5.83
O -3.26 3.17 3.02
H 0.46 3.80 6.65
H -1.83 4.75 6.96
C -2.28 3.26 3.94
H -0.28 -1.15 -3.92
C 1.83 -1.21 -2.27
C -2.56 3.98 5.11
O 2.68 -2.21 -4.75
N -1.09 -0.24 -0.10
C -1.28 1.18 1.85
H -3.55 4.38 5.22
C -1.11 -1.71 -2.01
H 0.40 2.10 2.36
O -2.46 0.90 1.99
C -0.45 0.55 0.75
C 1.13 -2.40 -2.90
C -0.37 -0.81 -1.07
N -0.58 2.05 2.60
H -2.06 -1.25 -2.25
C -0.99 2.73 3.77
H 1.10 -3.24 -2.20

Rotational constants (GHz): 1.057, 0.074, 0.071

**COC(=O)[C@@H]1CCc2ncc([C@H](O)n3nnnc3F)cc2C1, C13H14FN5O3**

36
C13H14FN5O3
O -1.86 -3.18 2.23
C 1.09 4.49 -0.41
H -1.68 -3.19 -1.39
N 1.14 5.70 -0.88
H 1.15 1.03 1.67
N 3.18 4.92 -0.73
H -1.18 -1.09 -2.46
C 0.39 -0.24 0.10
C 1.96 1.21 -1.59
N 1.23 0.23 -2.10
N 2.32 3.96 -0.31
C -4.18 -4.11 1.43
N 2.47 5.94 -1.07
C -0.47 -1.06 1.02
C -0.94 -2.56 -0.91
C -2.28 -2.77 1.18
C -1.56 -1.81 0.27
H -0.14 -3.21 -0.53
F 0.02 3.84 -0.08
H -2.30 -1.11 -0.13
H 0.14 -1.79 1.56
H 2.57 1.77 -2.30
C 1.96 1.54 -0.24
H -5.08 -4.31 0.87
O 2.80 2.73 1.63
H 3.47 3.36 1.92
C -0.36 -1.57 -1.91
H -3.59 -5.01 1.57
H 0.25 -2.07 -2.66
C 0.46 -0.49 -1.27
O -3.45 -3.15 0.64
C 2.81 2.69 0.24
H -4.41 -3.69 2.40
H -0.91 -0.41 1.78
H 3.82 2.62 -0.16
C 1.17 0.80 0.62

Rotational constants (GHz): 0.736, 0.116, 0.113

**COC(=O)[C@@H]1CCc2ncncc2[C@@H](/N=C/c2cccc(Br)c2)C1, C18H18BrN3O2**

42
C18H18BrN3O2
C 1.53 -0.48 2.38
C -2.64 4.70 -1.42
H -0.03 2.68 -0.58
C 2.54 -1.19 0.16
H 1.09 -0.39 -1.22
C -3.42 2.61 -0.51
C 2.37 -0.09 1.20
H -1.49 -1.55 3.41
H 3.35 0.19 1.60
H -2.83 5.67 -1.84
H 2.76 -2.14 0.64
H 0.35 -2.80 -4.78
C -0.56 -0.95 0.95
C -1.85 0.85 0.22
H 2.09 -2.92 -4.41
H -4.24 1.96 -0.22
O 2.58 -3.11 -1.88
C -2.11 2.18 -0.34
H 1.94 0.80 0.73
C -0.45 -1.23 3.43
Br 0.09 5.39 -1.74
C 0.19 -0.89 2.26
C 1.08 -3.05 -4.02
O 0.84 -2.16 -2.93
H 0.28 -2.84 0.39
C -1.05 3.01 -0.71
C 1.39 -0.80 4.63
C 1.34 -1.36 -0.77
C 0.07 -1.88 -0.09
C 1.68 -2.31 -1.89
C -1.33 4.26 -1.24
N 2.12 -0.44 3.57
H 0.96 -4.08 -3.70
H 1.89 -0.76 5.59
H -2.74 0.26 0.49
N -0.68 0.39 0.39
H -0.68 -2.06 -0.86
H -1.55 -1.35 1.18
H -4.71 4.19 -1.18
C -3.69 3.86 -1.05
H 3.41 -0.95 -0.46
N 0.13 -1.20 4.63

Rotational constants (GHz): 0.215, 0.105, 0.088

**COC(=O)[C@@H]1CCc2ncncc2[C@@H](/N=C\c2cccc(Br)c2)C1, C18H18BrN3O2**

42
C18H18BrN3O2
Br -4.15 2.56 -4.42
H 1.86 -0.24 -0.86
C 1.78 0.97 0.92
N -0.30 -4.07 0.11
C -3.76 1.19 -3.19
H 1.40 -1.36 3.47
O 3.61 1.72 -0.48
H 2.75 0.42 2.74
C -2.20 0.85 0.22
H -4.07 -2.15 -2.81
O 3.31 2.65 1.55
C 1.06 -0.87 2.56
N -1.06 0.48 0.66
H 1.07 1.63 1.41
C -0.40 -2.81 -0.33
C 2.22 -0.09 1.94
C -3.18 -0.82 -1.38
C -2.84 0.50 -1.08
C 1.15 0.42 -0.36
H 5.35 2.79 1.15
H 0.29 -5.20 1.73
H -2.77 1.50 0.87
C 0.21 -4.19 1.34
C 0.53 -1.96 1.67
H 2.92 -0.78 1.47
H 0.98 1.26 -1.04
N 0.63 -3.21 2.13
C 2.99 1.80 0.55
H -2.91 2.54 -1.76
H 0.25 -0.19 2.82
C -3.15 1.51 -1.98
H -4.57 -0.35 -4.44
C -0.17 -0.33 -0.19
H 4.61 4.06 2.17
C 4.48 3.43 1.29
C -3.80 -1.13 -2.58
H 4.35 4.04 0.40
H -0.59 -0.46 -1.19
H -0.81 -2.69 -1.33
H -2.97 -1.60 -0.66
C -4.09 -0.12 -3.50
C -0.01 -1.70 0.41

Rotational constants (GHz): 0.250, 0.098, 0.075